**Computed conformers (isolated molecules, atoms numbered as in the SMILES, hydrogens last, machine-learned potential, ±0.004 eV)**

**O=C(N[C@H]1CCC[C@H]1Cc1ccncn1)c1cnncn1**

conformer: shape, relative energy (eV)
1: O1-C2-N3-C4 0°; C2-N3-C4-C5 132°; C7-C8-C9-C10 55°; C8-C9-C10-C11 -104°; O1-C2-C16-C17 -1°; hydrogen bond N3-H···N15 2.19 Å, 0.000
2: O1-C2-N3-C4 1°; C2-N3-C4-C5 142°; C7-C8-C9-C10 -160°; C8-C9-C10-C11 -105°; O1-C2-C16-C17 -2°, 0.001
3: O1-C2-N3-C4 3°; C2-N3-C4-C5 154°; C7-C8-C9-C10 -63°; C8-C9-C10-C11 121°; O1-C2-C16-C17 1°, 0.023
4: O1-C2-N3-C4 0°; C2-N3-C4-C5 167°; C7-C8-C9-C10 -67°; C8-C9-C10-C11 -80°; O1-C2-C16-C17 -3°, 0.034
5: O1-C2-N3-C4 2°; C2-N3-C4-C5 154°; C7-C8-C9-C10 -61°; C8-C9-C10-C11 -86°; O1-C2-C16-C17 -2°, 0.045

**O=C(N[C@H]1CCC[C@@H]1O)[C@]12NCS[C@]13CC[C@H]3CN2**

1: O1-C2-N3-C4 1°; C2-N3-C4-C5 -180°; C7-C8-O9-H29 -173°; O1-C2-C10-N11 49°; hydrogen bond N3-H···N19 2.17 Å; hydrogen bond O9-H···O1 2.01 Å, 0.000
2: O1-C2-N3-C4 3°; C2-N3-C4-C5 -176°; C7-C8-O9-H29 -173°; O1-C2-C10-N11 50°; hydrogen bond N3-H···N19 2.15 Å; hydrogen bond O9-H···O1 1.93 Å, 0.015
3: O1-C2-N3-C4 -3°; C2-N3-C4-C5 172°; C7-C8-O9-H29 175°; O1-C2-C10-N11 49°; hydrogen bond N3-H···N19 2.15 Å, 0.115
4: O1-C2-N3-C4 3°; C2-N3-C4-C5 179°; C7-C8-O9-H29 -173°; O1-C2-C10-N11 159°; hydrogen bond O9-H···O1 2.01 Å, 0.204
5: O1-C2-N3-C4 -1°; C2-N3-C4-C5 179°; C7-C8-O9-H29 -173°; O1-C2-C10-N11 -116°; hydrogen bond O9-H···O1 2.07 Å; hydrogen bond N19-H···O1 2.17 Å, 0.251

**O=C(N[C@H]1CCC[C@H]1[N+](=O)[O-])c1ccccc1**

1: O1-C2-N3-C4 -10°; C2-N3-C4-C5 167°; C7-C8-N9-O10 30°; O1-C2-C12-C13 -28°, 0.000
2: O1-C2-N3-C4 -5°; C2-N3-C4-C5 158°; C7-C8-N9-O10 -97°; O1-C2-C12-C13 -159°, 0.001
3: O1-C2-N3-C4 -6°; C2-N3-C4-C5 78°; C7-C8-N9-O10 47°; O1-C2-C12-C13 -161°; hydrogen bond N3-H···O10 2.06 Å, 0.056
4: O1-C2-N3-C4 -6°; C2-N3-C4-C5 76°; C7-C8-N9-O10 48°; O1-C2-C12-C13 13°; hydrogen bond N3-H···O10 2.05 Å, 0.057
5: O1-C2-N3-C4 6°; C2-N3-C4-C5 -34°; C7-C8-N9-O10 170°; O1-C2-C12-C13 -151°, 0.133

**O=C(N[C@H]1CCC[C@@H]1[N+](=O)[O-])c1ccccc1**

1: O1-C2-N3-C4 2°; C2-N3-C4-C5 -67°; C7-C8-N9-O10 -14°; O1-C2-C12-C13 158°, 0.000
2: O1-C2-N3-C4 0°; C2-N3-C4-C5 -66°; C7-C8-N9-O10 -60°; O1-C2-C12-C13 -21°, 0.005
3: O1-C2-N3-C4 6°; C2-N3-C4-C5 -60°; C7-C8-N9-O10 29°; O1-C2-C12-C13 158°, 0.016
4: O1-C2-N3-C4 1°; C2-N3-C4-C5 -59°; C7-C8-N9-O10 -69°; O1-C2-C12-C13 -23°, 0.019

**O=C(N[C@H]1CCC[C@H]2CC[C@H]21)[C@H](CF)Oc1snnc1C(F)(F)F**

1: O1-C2-N3-C4 1°; C2-N3-C4-C5 108°; O1-C2-C12-C13 -51°; C2-C12-C13-F14 173°; C2-C12-O15-C16 -138°, 0.000
2: O1-C2-N3-C4 0°; C2-N3-C4-C5 75°; O1-C2-C12-C13 -58°; C2-C12-C13-F14 173°; C2-C12-O15-C16 -138°; N3 on C4 equatorial; C9 on C8 axial; C10 on C11 axial, 0.004
3: O1-C2-N3-C4 5°; C2-N3-C4-C5 80°; O1-C2-C12-C13 -58°; C2-C12-C13-F14 -60°; C2-C12-O15-C16 -153°, 0.049
4: O1-C2-N3-C4 5°; C2-N3-C4-C5 85°; O1-C2-C12-C13 -56°; C2-C12-C13-F14 -60°; C2-C12-O15-C16 -152°, 0.049
5: O1-C2-N3-C4 -6°; C2-N3-C4-C5 158°; O1-C2-C12-C13 -97°; C2-C12-C13-F14 59°; C2-C12-O15-C16 -65°, 0.094

**O=C(N[C@H]1CCC[C@H]2CC[C@H]21)[C@@H](CF)Oc1snnc1C(F)(F)F**

1: O1-C2-N3-C4 2°; C2-N3-C4-C5 85°; O1-C2-C12-C13 53°; C2-C12-C13-F14 -173°; C2-C12-O15-C16 138°, 0.000
2: O1-C2-N3-C4 5°; C2-N3-C4-C5 115°; O1-C2-C12-C13 78°; C2-C12-C13-F14 -168°; C2-C12-O15-C16 74°, 0.155
3: O1-C2-N3-C4 4°; C2-N3-C4-C5 83°; O1-C2-C12-C13 -109°; C2-C12-C13-F14 49°; C2-C12-O15-C16 70°, 0.278
4: O1-C2-N3-C4 8°; C2-N3-C4-C5 80°; O1-C2-C12-C13 -113°; C2-C12-C13-F14 46°; C2-C12-O15-C16 70°, 0.289
5: O1-C2-N3-C4 3°; C2-N3-C4-C5 -55°; O1-C2-C12-C13 -126°; C2-C12-C13-F14 -72°; C2-C12-O15-C16 -71°; N3 on C4 equatorial; C9 on C8 axial; C10 on C11 axial, 0.300